Enthalpies of homolysis, computed (gas phase, 298.15 K, ±2 kJ/mol)

CN=C(COC(F)(F)F)OC:

{"bond": "C-F", "radicals_formed": "CN=C(CO[C](F)F)OC + fluorine atom, [F]", "enthalpy_of_homolysis_kj_per_mol": 535.6}
{"bond": "C-O", "radicals_formed": "CN=C(C[O])OC + F[C](F)F", "enthalpy_of_homolysis_kj_per_mol": 433.9}
{"bond": "C-H", "radicals_formed": "[CH2]OC(COC(F)(F)F)=NC + hydrogen atom, [H]", "enthalpy_of_homolysis_kj_per_mol": 415.2}
{"bond": "C-O", "radicals_formed": "CN=[C]COC(F)(F)F + methoxy radical, C[O]", "enthalpy_of_homolysis_kj_per_mol": 396.8}
{"bond": "C-H", "radicals_formed": "CN=C([CH]OC(F)(F)F)OC + hydrogen atom, [H]", "enthalpy_of_homolysis_kj_per_mol": 382.3}
{"bond": "C-C", "radicals_formed": "CN=[C]OC + [CH2]OC(F)(F)F", "enthalpy_of_homolysis_kj_per_mol": 378.5}
{"bond": "C-H", "radicals_formed": "[CH2]N=C(COC(F)(F)F)OC + hydrogen atom, [H]", "enthalpy_of_homolysis_kj_per_mol": 373.5}
{"bond": "C-O", "radicals_formed": "[CH2]C(=NC)OC + [O]C(F)(F)F", "enthalpy_of_homolysis_kj_per_mol": 367.9}
{"bond": "C-N", "radicals_formed": "methyl radical, [CH3] + COC(=[N])COC(F)(F)F", "enthalpy_of_homolysis_kj_per_mol": 336.1}
{"bond": "C-O", "radicals_formed": "CN=C([O])COC(F)(F)F + methyl radical, [CH3]", "enthalpy_of_homolysis_kj_per_mol": 301.1}

CN=C(COc1ccccc1)OC:

{"bond": "C-H", "radicals_formed": "CN=C(COc1cc[c]cc1)OC + hydrogen atom, [H]", "enthalpy_of_homolysis_kj_per_mol": 475.6}
{"bond": "C-H", "radicals_formed": "CN=C(COc1[c]cccc1)OC + hydrogen atom, [H]", "enthalpy_of_homolysis_kj_per_mol": 473.2}
{"bond": "C-H", "radicals_formed": "CN=C(COc1c[c]ccc1)OC + hydrogen atom, [H]", "enthalpy_of_homolysis_kj_per_mol": 470.5}
{"bond": "C-O", "radicals_formed": "CN=C(C[O])OC + phenyl radical, [c]1ccccc1", "enthalpy_of_homolysis_kj_per_mol": 427.9}
{"bond": "C-H", "radicals_formed": "[CH2]OC(COc1ccccc1)=NC + hydrogen atom, [H]", "enthalpy_of_homolysis_kj_per_mol": 414.4}
{"bond": "C-O", "radicals_formed": "CN=[C]COc1ccccc1 + methoxy radical, C[O]", "enthalpy_of_homolysis_kj_per_mol": 400.3}
{"bond": "C-H", "radicals_formed": "[CH2]N=C(COc1ccccc1)OC + hydrogen atom, [H]", "enthalpy_of_homolysis_kj_per_mol": 374.9}
{"bond": "C-C", "radicals_formed": "CN=[C]OC + [CH2]Oc1ccccc1", "enthalpy_of_homolysis_kj_per_mol": 374.0}
{"bond": "C-H", "radicals_formed": "CN=C([CH]Oc1ccccc1)OC + hydrogen atom, [H]", "enthalpy_of_homolysis_kj_per_mol": 373.9}
{"bond": "C-N", "radicals_formed": "methyl radical, [CH3] + COC(=[N])COc1ccccc1", "enthalpy_of_homolysis_kj_per_mol": 335.7}
{"bond": "C-O", "radicals_formed": "CN=C([O])COc1ccccc1 + methyl radical, [CH3]", "enthalpy_of_homolysis_kj_per_mol": 297.9}
{"bond": "C-O", "radicals_formed": "[CH2]C(=NC)OC + phenoxy radical, [O]c1ccccc1", "enthalpy_of_homolysis_kj_per_mol": 242.0}

CN=C(C[Si](C)(C)C)OC:

{"bond": "C-H", "radicals_formed": "[CH2][Si](C)(C)CC(=NC)OC + hydrogen atom, [H]", "enthalpy_of_homolysis_kj_per_mol": 423.4}
{"bond": "C-H", "radicals_formed": "[CH2]OC(C[Si](C)(C)C)=NC + hydrogen atom, [H]", "enthalpy_of_homolysis_kj_per_mol": 412.7}
{"bond": "C-O", "radicals_formed": "CN=[C]C[Si](C)(C)C + methoxy radical, C[O]", "enthalpy_of_homolysis_kj_per_mol": 400.3}
{"bond": "C-C", "radicals_formed": "CN=[C]OC + [CH2][Si](C)(C)C", "enthalpy_of_homolysis_kj_per_mol": 393.8}
{"bond": "C-H", "radicals_formed": "CN=C([CH][Si](C)(C)C)OC + hydrogen atom, [H]", "enthalpy_of_homolysis_kj_per_mol": 391.1}
{"bond": "C-Si", "radicals_formed": "CN=C(C[Si](C)C)OC + methyl radical, [CH3]", "enthalpy_of_homolysis_kj_per_mol": 388.5}
{"bond": "C-H", "radicals_formed": "[CH2]N=C(C[Si](C)(C)C)OC + hydrogen atom, [H]", "enthalpy_of_homolysis_kj_per_mol": 373.0}
{"bond": "C-Si", "radicals_formed": "[CH2]C(=NC)OC + C[Si](C)C", "enthalpy_of_homolysis_kj_per_mol": 362.9}
{"bond": "C-N", "radicals_formed": "methyl radical, [CH3] + COC(=[N])C[Si](C)(C)C", "enthalpy_of_homolysis_kj_per_mol": 332.4}
{"bond": "C-O", "radicals_formed": "CN=C([O])C[Si](C)(C)C + methyl radical, [CH3]", "enthalpy_of_homolysis_kj_per_mol": 296.1}

CN=C(Cc1ccc(C(F)(F)F)cc1)OC:

{"bond": "C-F", "radicals_formed": "CN=C(Cc1ccc([C](F)F)cc1)OC + fluorine atom, [F]", "enthalpy_of_homolysis_kj_per_mol": 499.2}
{"bond": "C-H", "radicals_formed": "CN=C(Cc1c[c]c(C(F)(F)F)cc1)OC + hydrogen atom, [H]", "enthalpy_of_homolysis_kj_per_mol": 476.8}
{"bond": "C-H", "radicals_formed": "CN=C(Cc1[c]cc(C(F)(F)F)cc1)OC + hydrogen atom, [H]", "enthalpy_of_homolysis_kj_per_mol": 473.8}
{"bond": "C-C", "radicals_formed": "CN=C(Cc1cc[c]cc1)OC + F[C](F)F", "enthalpy_of_homolysis_kj_per_mol": 463.8}
{"bond": "C-H", "radicals_formed": "[CH2]OC(Cc1ccc(C(F)(F)F)cc1)=NC + hydrogen atom, [H]", "enthalpy_of_homolysis_kj_per_mol": 413.8}
{"bond": "C-C", "radicals_formed": "[CH2]C(=NC)OC + FC(F)(F)c1cc[c]cc1", "enthalpy_of_homolysis_kj_per_mol": 402.2}
{"bond": "C-O", "radicals_formed": "CN=[C]Cc1ccc(C(F)(F)F)cc1 + methoxy radical, C[O]", "enthalpy_of_homolysis_kj_per_mol": 400.4}
{"bond": "C-H", "radicals_formed": "[CH2]N=C(Cc1ccc(C(F)(F)F)cc1)OC + hydrogen atom, [H]", "enthalpy_of_homolysis_kj_per_mol": 374.0}
{"bond": "C-H", "radicals_formed": "CN=C([CH]c1ccc(C(F)(F)F)cc1)OC + hydrogen atom, [H]", "enthalpy_of_homolysis_kj_per_mol": 366.5}
{"bond": "C-C", "radicals_formed": "CN=[C]OC + [CH2]c1ccc(C(F)(F)F)cc1", "enthalpy_of_homolysis_kj_per_mol": 338.9}
{"bond": "C-N", "radicals_formed": "methyl radical, [CH3] + COC(=[N])Cc1ccc(C(F)(F)F)cc1", "enthalpy_of_homolysis_kj_per_mol": 330.5}
{"bond": "C-O", "radicals_formed": "CN=C([O])Cc1ccc(C(F)(F)F)cc1 + methyl radical, [CH3]", "enthalpy_of_homolysis_kj_per_mol": 297.6}

CN=C(Cc1ccc(Cl)cc1)OC:

{"bond": "C-H", "radicals_formed": "CN=C(Cc1c[c]c(Cl)cc1)OC + hydrogen atom, [H]", "enthalpy_of_homolysis_kj_per_mol": 478.6}
{"bond": "C-H", "radicals_formed": "CN=C(Cc1[c]cc(Cl)cc1)OC + hydrogen atom, [H]", "enthalpy_of_homolysis_kj_per_mol": 472.2}
{"bond": "C-H", "radicals_formed": "[CH2]OC(Cc1ccc(Cl)cc1)=NC + hydrogen atom, [H]", "enthalpy_of_homolysis_kj_per_mol": 414.0}
{"bond": "C-Cl", "radicals_formed": "CN=C(Cc1cc[c]cc1)OC + chlorine atom, [Cl]", "enthalpy_of_homolysis_kj_per_mol": 406.2}
{"bond": "C-C", "radicals_formed": "[CH2]C(=NC)OC + Clc1cc[c]cc1", "enthalpy_of_homolysis_kj_per_mol": 402.8}
{"bond": "C-O", "radicals_formed": "CN=[C]Cc1ccc(Cl)cc1 + methoxy radical, C[O]", "enthalpy_of_homolysis_kj_per_mol": 401.0}
{"bond": "C-H", "radicals_formed": "[CH2]N=C(Cc1ccc(Cl)cc1)OC + hydrogen atom, [H]", "enthalpy_of_homolysis_kj_per_mol": 373.9}
{"bond": "C-H", "radicals_formed": "CN=C([CH]c1ccc(Cl)cc1)OC + hydrogen atom, [H]", "enthalpy_of_homolysis_kj_per_mol": 354.1}
{"bond": "C-C", "radicals_formed": "CN=[C]OC + [CH2]c1ccc(Cl)cc1", "enthalpy_of_homolysis_kj_per_mol": 337.9}
{"bond": "C-N", "radicals_formed": "methyl radical, [CH3] + COC(=[N])Cc1ccc(Cl)cc1", "enthalpy_of_homolysis_kj_per_mol": 330.0}
{"bond": "C-O", "radicals_formed": "CN=C([O])Cc1ccc(Cl)cc1 + methyl radical, [CH3]", "enthalpy_of_homolysis_kj_per_mol": 300.4}

CN=C(Cc1ccccc1)OC:

{"bond": "C-H", "radicals_formed": "CN=C(Cc1cc[c]cc1)OC + hydrogen atom, [H]", "enthalpy_of_homolysis_kj_per_mol": 472.3}
{"bond": "C-H", "radicals_formed": "CN=C(Cc1[c]cccc1)OC + hydrogen atom, [H]", "enthalpy_of_homolysis_kj_per_mol": 471.3}
{"bond": "C-H", "radicals_formed": "CN=C(Cc1c[c]ccc1)OC + hydrogen atom, [H]", "enthalpy_of_homolysis_kj_per_mol": 470.7}
{"bond": "C-H", "radicals_formed": "[CH2]OC(Cc1ccccc1)=NC + hydrogen atom, [H]", "enthalpy_of_homolysis_kj_per_mol": 413.5}
{"bond": "C-O", "radicals_formed": "CN=[C]Cc1ccccc1 + methoxy radical, C[O]", "enthalpy_of_homolysis_kj_per_mol": 401.1}
{"bond": "C-C", "radicals_formed": "[CH2]C(=NC)OC + phenyl radical, [c]1ccccc1", "enthalpy_of_homolysis_kj_per_mol": 399.8}
{"bond": "C-H", "radicals_formed": "[CH2]N=C(Cc1ccccc1)OC + hydrogen atom, [H]", "enthalpy_of_homolysis_kj_per_mol": 373.8}
{"bond": "C-H", "radicals_formed": "CN=C([CH]c1ccccc1)OC + hydrogen atom, [H]", "enthalpy_of_homolysis_kj_per_mol": 355.7}
{"bond": "C-C", "radicals_formed": "CN=[C]OC + benzyl radical, [CH2]c1ccccc1", "enthalpy_of_homolysis_kj_per_mol": 339.2}
{"bond": "C-N", "radicals_formed": "methyl radical, [CH3] + COC(=[N])Cc1ccccc1", "enthalpy_of_homolysis_kj_per_mol": 329.8}
{"bond": "C-O", "radicals_formed": "CN=C([O])Cc1ccccc1 + methyl radical, [CH3]", "enthalpy_of_homolysis_kj_per_mol": 300.9}

CN=C(Cc1ccco1)OC:

{"bond": "C-H", "radicals_formed": "CN=C(Cc1[c]cco1)OC + hydrogen atom, [H]", "enthalpy_of_homolysis_kj_per_mol": 504.3}
{"bond": "C-H", "radicals_formed": "CN=C(Cc1cc[c]o1)OC + hydrogen atom, [H]", "enthalpy_of_homolysis_kj_per_mol": 501.7}
{"bond": "C-H", "radicals_formed": "CN=C(Cc1c[c]co1)OC + hydrogen atom, [H]", "enthalpy_of_homolysis_kj_per_mol": 501.6}
{"bond": "C-C", "radicals_formed": "[CH2]C(=NC)OC + [c]1ccco1", "enthalpy_of_homolysis_kj_per_mol": 436.5}
{"bond": "C-H", "radicals_formed": "[CH2]OC(Cc1ccco1)=NC + hydrogen atom, [H]", "enthalpy_of_homolysis_kj_per_mol": 413.8}
{"bond": "C-O", "radicals_formed": "CN=[C]Cc1ccco1 + methoxy radical, C[O]", "enthalpy_of_homolysis_kj_per_mol": 401.9}
{"bond": "C-H", "radicals_formed": "[CH2]N=C(Cc1ccco1)OC + hydrogen atom, [H]", "enthalpy_of_homolysis_kj_per_mol": 373.7}
{"bond": "C-H", "radicals_formed": "CN=C([CH]c1ccco1)OC + hydrogen atom, [H]", "enthalpy_of_homolysis_kj_per_mol": 349.1}
{"bond": "C-N", "radicals_formed": "methyl radical, [CH3] + COC(=[N])Cc1ccco1", "enthalpy_of_homolysis_kj_per_mol": 332.7}
{"bond": "C-C", "radicals_formed": "CN=[C]OC + [CH2]c1ccco1", "enthalpy_of_homolysis_kj_per_mol": 323.8}
{"bond": "C-O", "radicals_formed": "CN=C([O])Cc1ccco1 + methyl radical, [CH3]", "enthalpy_of_homolysis_kj_per_mol": 301.2}

CN=C(Cc1cccs1)OC:

{"bond": "C-H", "radicals_formed": "CN=C(Cc1cc[c]s1)OC + hydrogen atom, [H]", "enthalpy_of_homolysis_kj_per_mol": 491.9}
{"bond": "C-H", "radicals_formed": "CN=C(Cc1[c]ccs1)OC + hydrogen atom, [H]", "enthalpy_of_homolysis_kj_per_mol": 483.0}
{"bond": "C-H", "radicals_formed": "CN=C(Cc1c[c]cs1)OC + hydrogen atom, [H]", "enthalpy_of_homolysis_kj_per_mol": 482.8}
{"bond": "C-C", "radicals_formed": "[CH2]C(=NC)OC + [c]1cccs1", "enthalpy_of_homolysis_kj_per_mol": 419.7}
{"bond": "C-H", "radicals_formed": "[CH2]OC(Cc1cccs1)=NC + hydrogen atom, [H]", "enthalpy_of_homolysis_kj_per_mol": 415.2}
{"bond": "C-O", "radicals_formed": "CN=[C]Cc1cccs1 + methoxy radical, C[O]", "enthalpy_of_homolysis_kj_per_mol": 401.5}
{"bond": "C-H", "radicals_formed": "[CH2]N=C(Cc1cccs1)OC + hydrogen atom, [H]", "enthalpy_of_homolysis_kj_per_mol": 374.3}
{"bond": "C-H", "radicals_formed": "CN=C([CH]c1cccs1)OC + hydrogen atom, [H]", "enthalpy_of_homolysis_kj_per_mol": 339.2}
{"bond": "C-N", "radicals_formed": "methyl radical, [CH3] + COC(=[N])Cc1cccs1", "enthalpy_of_homolysis_kj_per_mol": 331.3}
{"bond": "C-C", "radicals_formed": "CN=[C]OC + [CH2]c1cccs1", "enthalpy_of_homolysis_kj_per_mol": 326.5}
{"bond": "C-O", "radicals_formed": "CN=C([O])Cc1cccs1 + methyl radical, [CH3]", "enthalpy_of_homolysis_kj_per_mol": 302.6}